Calculated positions (nm), relaxed molecules. Atoms in no particular order

F1: at (-0.5727, -0.0697, -0.0332)
C2: at (0.2353, 0.0728, -0.0600)
H3: at (0.4507, 0.3170, 0.1375)
C4: at (0.4011, 0.1133, 0.1183)
C5: at (0.1516, -0.0273, -0.0868)
H6: at (0.5865, 0.1969, 0.1737)
H7: at (0.0919, -0.1998, 0.0216)
H8: at (0.2943, 0.1159, -0.1400)
H9: at (0.4359, 0.0108, 0.1259)
H10: at (0.2372, 0.2380, 0.0739)
H11: at (-0.1051, -0.3012, -0.0387)
F12: at (-0.5226, 0.0421, -0.2099)
C13: at (-0.3486, -0.0760, -0.1042)
C14: at (-0.0812, -0.0887, -0.0260)
C15: at (0.0823, -0.0329, 0.1523)
C16: at (-0.4934, -0.0692, -0.1415)
C17: at (-0.1533, -0.2051, -0.0502)
F18: at (-0.5309, -0.1731, -0.2170)
C19: at (0.0646, -0.0939, 0.0161)
H20: at (0.0206, -0.0735, 0.2316)
H21: at (-0.0889, 0.1256, -0.0232)
H22: at (0.1728, 0.1061, 0.2797)
C23: at (0.1662, 0.0673, 0.1788)
C24: at (-0.1447, 0.0346, -0.0415)
H25: at (-0.3420, -0.2903, -0.1082)
C26: at (-0.2777, 0.0415, -0.0802)
C27: at (0.4839, 0.2143, 0.1445)
H28: at (-0.3261, 0.1372, -0.0927)
C29: at (-0.2868, -0.1994, -0.0891)
C30: at (0.2571, 0.1302, 0.0771)
H31: at (0.1422, -0.0636, -0.1884)

Bonds of each atom but hydrogen, with their lengths:
F1: C16 0.1342
C2: C5 0.1332, H8 0.1083, C30 0.1502
C4: H9 0.1085, C27 0.1332, C30 0.1507
C5: C2 0.1332, C19 0.1503, H31 0.1083
F12: C16 0.1339
C13: C16 0.1497, C26 0.1393, C29 0.1388
C14: C17 0.1390, C19 0.1518, C24 0.1396
C15: C19 0.1503, H20 0.1084, C23 0.1333
C16: F1 0.1342, F12 0.1339, C13 0.1497, F18 0.1338
C17: H11 0.1081, C14 0.1390, C29 0.1392
F18: C16 0.1338
C19: C5 0.1503, H7 0.1095, C14 0.1518, C15 0.1503
C23: C15 0.1333, H22 0.1083, C30 0.1502
C24: C14 0.1396, H21 0.1083, C26 0.1387
C26: C13 0.1393, C24 0.1387, H28 0.1080
C27: H3 0.1082, C4 0.1332, H6 0.1081
C29: C13 0.1388, C17 0.1392, H25 0.1080
C30: C2 0.1502, C4 0.1507, H10 0.1097, C23 0.1502

Double bonds: C2=C5, C4=C27, C15=C23
Aromatic bonds: C13:C26, C13:C29, C14:C17, C14:C24, C17:C29, C24:C26

SMILES: C=C[C@H]1C=C[C@H](c2ccc(C(F)(F)F)cc2)C=C1

Atoms in the order of the SMILES: C27, C4, C30, C2, C5, C19, C14, C24, C26, C13, C16, F1, F18, F12, C29, C17, C15, C23


C1: at (-0.1421, 0.0350, 0.1797)
H2: at (-0.3566, 0.0303, 0.1869)
C3: at (0.0662, -0.1109, -0.2447)
C4: at (0.2011, 0.0135, -0.0668)
C5: at (0.2082, 0.0480, 0.0797)
C6: at (-0.0308, 0.0802, 0.0898)
O7: at (-0.0432, 0.1317, -0.0177)
C8: at (-0.2773, 0.0488, 0.1146)
O9: at (0.3099, 0.0626, 0.1399)
H10: at (-0.2901, 0.1473, 0.0701)
H11: at (0.3018, -0.0159, -0.0961)
F12: at (-0.2896, -0.0451, 0.0137)
H13: at (0.0154, -0.2052, -0.2624)
H14: at (-0.1375, 0.0939, 0.2715)
H15: at (0.1737, 0.1021, -0.1237)
C16: at (0.1060, -0.1002, -0.1005)
H17: at (0.1531, -0.1013, -0.3097)
O18: at (0.0896, 0.0586, 0.1507)
H19: at (-0.0013, -0.0282, -0.2671)
H20: at (-0.1230, -0.0687, 0.2073)
O21: at (0.0665, -0.1765, -0.0152)

Bonds of each atom but hydrogen, with their lengths:
C1: C6 0.1500, C8 0.1507, H14 0.1092, H20 0.1090
C3: H13 0.1086, C16 0.1500, H17 0.1089, H19 0.1091
C4: C5 0.1507, H11 0.1089, H15 0.1088, C16 0.1520
C5: C4 0.1507, O9 0.1191, O18 0.1386
C6: C1 0.1500, O7 0.1198, O18 0.1366
O7: C6 0.1198
C8: C1 0.1507, H2 0.1089, H10 0.1088, F12 0.1384
O9: C5 0.1191
F12: C8 0.1384
C16: C3 0.1500, C4 0.1520, O21 0.1211
O18: C5 0.1386, C6 0.1366
O21: C16 0.1211

Double bonds: C5=O9, C6=O7, C16=O21

SMILES: CC(=O)CC(=O)OC(=O)CCF

Atoms in the order of the SMILES: C3, C16, O21, C4, C5, O9, O18, C6, O7, C1, C8, F12


C1: at (0.0706, -0.0545, -0.0644)
O2: at (0.2061, -0.1337, -0.3966)
H3: at (-0.2562, 0.1952, 0.2001)
C4: at (0.3155, -0.2167, -0.3621)
C5: at (-0.0569, 0.0536, -0.2370)
O6: at (-0.2061, 0.1773, -0.0378)
C7: at (0.0248, -0.0019, -0.3330)
H8: at (0.0912, -0.0754, 0.0395)
C9: at (-0.1199, 0.0491, 0.1402)
C10: at (-0.1932, 0.1127, 0.2315)
O11: at (-0.1181, -0.0366, 0.4058)
H12: at (0.0089, 0.0169, -0.4383)
H13: at (0.3616, -0.2456, -0.4559)
C14: at (-0.1266, 0.0918, -0.0025)
H15: at (0.2368, -0.1728, -0.1289)
H16: at (-0.1391, 0.1180, -0.2647)
C17: at (0.1548, -0.1102, -0.1605)
O18: at (-0.0594, 0.1832, 0.5399)
H19: at (-0.0586, -0.0345, 0.1700)
C20: at (-0.1952, 0.0761, 0.3768)
H21: at (-0.1998, 0.2902, 0.4421)
C22: at (0.1314, -0.0843, -0.2951)
H23: at (-0.3002, 0.0592, 0.4054)
C24: at (-0.0356, 0.0278, -0.1008)
C25: at (-0.1485, 0.1943, 0.4593)
H26: at (-0.0581, -0.0102, 0.4768)
H27: at (0.3879, -0.1628, -0.3009)
H28: at (0.2819, -0.3057, -0.3089)

Bonds of each atom but hydrogen, with their lengths:
C1: H8 0.1080, C17 0.1394, C24 0.1392
O2: C4 0.1416, C22 0.1354
C4: O2 0.1416, H13 0.1084, H27 0.1091, H28 0.1090
C5: C7 0.1377, H16 0.1080, C24 0.1402
O6: C14 0.1220
C7: C5 0.1377, H12 0.1081, C22 0.1400
C9: C10 0.1332, C14 0.1491, H19 0.1079
C10: H3 0.1084, C9 0.1332, C20 0.1499
O11: C20 0.1396, H26 0.0966
C14: O6 0.1220, C9 0.1491, C24 0.1485
C17: C1 0.1394, H15 0.1079, C22 0.1391
O18: C25 0.1207
C20: C10 0.1499, O11 0.1396, H23 0.1101, C25 0.1515
C22: O2 0.1354, C7 0.1400, C17 0.1391
C24: C1 0.1392, C5 0.1402, C14 0.1485
C25: O18 0.1207, C20 0.1515, H21 0.1101

Double bonds: O6=C14, C9=C10, O18=C25
Aromatic bonds: C1:C17, C1:C24, C5:C7, C5:C24, C7:C22, C17:C22

SMILES: COc1ccc(C(=O)/C=C/[C@@H](O)C=O)cc1

Atoms in the order of the SMILES: C4, O2, C22, C7, C5, C24, C14, O6, C9, C10, C20, O11, C25, O18, C1, C17


H1: at (0.1945, -0.0824, -0.0490)
C2: at (0.0172, 0.2593, -0.0130)
C3: at (-0.0527, 0.1416, 0.0099)
C4: at (-0.1974, -0.3296, 0.0632)
H5: at (-0.1457, -0.3927, 0.1352)
C6: at (0.1455, 0.0133, -0.0390)
H7: at (-0.1570, 0.1452, 0.0379)
H8: at (-0.2083, -0.3856, -0.0295)
C9: at (0.1505, 0.2513, -0.0488)
F10: at (0.2186, 0.3649, -0.0712)
C11: at (0.2163, 0.1304, -0.0622)
H12: at (-0.0302, 0.3559, -0.0037)
C13: at (0.0105, 0.0173, -0.0027)
H14: at (-0.2968, -0.3081, 0.1020)
C15: at (-0.0621, -0.1037, 0.0208)
H16: at (0.3205, 0.1289, -0.0902)
C17: at (-0.1234, -0.2060, 0.0402)

Bonds of each atom but hydrogen, with their lengths:
C2: C3 0.1388, C9 0.1383, H12 0.1080
C3: C2 0.1388, H7 0.1081, C13 0.1400
C4: H5 0.1088, H8 0.1088, H14 0.1088, C17 0.1459
C6: H1 0.1080, C11 0.1388, C13 0.1399
C9: C2 0.1383, F10 0.1343, C11 0.1383
F10: C9 0.1343
C11: C6 0.1388, C9 0.1383, H16 0.1079
C13: C3 0.1400, C6 0.1399, C15 0.1431
C15: C13 0.1431, C17 0.1208
C17: C4 0.1459, C15 0.1208

Triple bond: C15#C17
Aromatic bonds: C2:C3, C2:C9, C3:C13, C6:C11, C6:C13, C9:C11

SMILES: CC#Cc1ccc(F)cc1

Atoms in the order of the SMILES: C4, C17, C15, C13, C3, C2, C9, F10, C11, C6


H1: at (0.1165, 0.1303, -0.3420)
H2: at (0.0589, 0.0693, 0.1304)
H3: at (0.0396, 0.1780, -0.1083)
C4: at (-0.0738, -0.0804, 0.3110)
C5: at (-0.0775, -0.0871, 0.1691)
H6: at (0.0847, -0.0419, -0.3182)
C7: at (-0.0726, -0.0766, 0.4316)
C8: at (0.0681, 0.0769, -0.1390)
O9: at (-0.0868, -0.1031, -0.1111)
H10: at (-0.0488, 0.0717, -0.3200)
H11: at (-0.0711, -0.0730, 0.5377)
C12: at (0.0546, 0.0584, -0.2888)
C13: at (-0.0063, -0.0064, 0.0890)
H14: at (-0.1417, -0.1614, 0.1233)
H15: at (0.1718, 0.0649, -0.1062)
C16: at (-0.0157, -0.0196, -0.0589)

Bonds of each atom but hydrogen, with their lengths:
C4: C5 0.1421, C7 0.1207
C5: C4 0.1421, C13 0.1342, H14 0.1084
C7: C4 0.1207, H11 0.1062
C8: H3 0.1094, C12 0.1515, H15 0.1094, C16 0.1508
O9: C16 0.1215
C12: H1 0.1088, H6 0.1088, C8 0.1515, H10 0.1088
C13: H2 0.1081, C5 0.1342, C16 0.1488
C16: C8 0.1508, O9 0.1215, C13 0.1488

Double bonds: C5=C13, O9=C16
Triple bond: C4#C7

SMILES: C#C/C=C/C(=O)CC

Atoms in the order of the SMILES: C7, C4, C5, C13, C16, O9, C8, C12


H1: at (0.0064, 0.2472, -0.1481)
H2: at (-0.2074, 0.0298, 0.1991)
H3: at (-0.0544, 0.3847, -0.0591)
C4: at (0.0771, -0.1588, 0.1575)
H5: at (-0.2219, 0.4121, -0.3929)
C6: at (0.2416, -0.4751, 0.0763)
C7: at (-0.0502, -0.1079, 0.2039)
C8: at (-0.0632, 0.0882, 0.0501)
H9: at (0.1308, -0.1068, 0.0790)
H10: at (-0.0675, 0.4558, -0.3142)
C11: at (-0.1386, 0.3755, -0.3339)
C12: at (0.1347, -0.2694, 0.2059)
C13: at (-0.1888, 0.3161, -0.2048)
H14: at (-0.0986, -0.1634, 0.2834)
H15: at (0.0310, 0.0636, 0.0026)
C16: at (-0.1120, 0.0021, 0.1558)
H17: at (0.3297, -0.5210, 0.0320)
C18: at (-0.1305, 0.1966, 0.0089)
H19: at (-0.2257, 0.2213, 0.0545)
C20: at (-0.0830, 0.2869, -0.0998)
O21: at (0.3260, -0.2292, 0.0308)
H22: at (0.2026, -0.5382, 0.1560)
S23: at (0.2940, -0.3174, 0.1454)
H24: at (-0.0856, 0.2984, -0.3898)
H25: at (0.1660, -0.4557, 0.0006)
H26: at (0.0933, -0.3295, 0.2861)
O27: at (-0.3062, 0.2944, -0.1852)

Bonds of each atom but hydrogen, with their lengths:
C4: C7 0.1447, H9 0.1084, C12 0.1338
C6: H17 0.1088, H22 0.1089, S23 0.1800, H25 0.1087
C7: C4 0.1447, H14 0.1084, C16 0.1350
C8: H15 0.1083, C16 0.1448, C18 0.1341
C11: H5 0.1084, H10 0.1090, C13 0.1507, H24 0.1090
C12: C4 0.1338, S23 0.1770, H26 0.1084
C13: C11 0.1507, C20 0.1519, O27 0.1210
C16: H2 0.1084, C7 0.1350, C8 0.1448
C18: C8 0.1341, H19 0.1084, C20 0.1491
C20: H1 0.1091, H3 0.1097, C13 0.1519, C18 0.1491
O21: S23 0.1481
S23: C6 0.1800, C12 0.1770, O21 0.1481
O27: C13 0.1210

Double bonds: C4=C12, C7=C16, C8=C18, C13=O27, O21=S23

SMILES: CC(=O)C/C=C/C=C\C=C\[S@@](C)=O

Atoms in the order of the SMILES: C11, C13, O27, C20, C18, C8, C16, C7, C4, C12, S23, C6, O21